# Heats of reaction, computed (isolated molecules, 298.15 K, ±3 kJ/mol)

reaction: type | reaction enthalpy (kJ/mol)
CC(=O)COCC(C)(C)C + [H][H] ⇌ CC(O)COCC(C)(C)C: hydrogenation of the C=O bond | -70.8
CC(=O)COCC(C)=O + O ⇌ CC(=O)COCC(C)(O)O: hydration of the carbonyl group | -34.3
CC(=O)COCC(C)C + [H][H] ⇌ CC(C)COCC(C)O: hydrogenation of the C=O bond | -71.0
CC(=O)COCC(N)=O + NO ⇌ CC(COCC(N)=O)=NO + O: oxime formation | -49.0
CC(=O)COCCO + ClCl ⇌ O=C(CCl)COCCO + Cl: chlorination of a saturated carbon | -101.4
CC(=O)COCCc1ccccc1 + ClCl ⇌ CC(=O)COCCc1cccc(Cl)c1 + Cl: chlorination of the aromatic ring | -123.3
CC(=O)COCN(C)C + [H][H] ⇌ CC(O)COCN(C)C: hydrogenation of the C=O bond | -70.9
CC(=O)COCNC(C)=O + C#N ⇌ CC(=O)NCOCC(C)(O)C#N: addition of hydrogen cyanide to the carbonyl group | -52.8